Vibrations (calculated, gas phase, harmonic)

O[C@H](c1cncnc1)[C@]12SCNC[C@H]1N[C@@H]1CCSCC[C@H]12, C15H22N4OS2:

Vibrational wavenumbers, cm⁻¹: 29, 44, 62, 77, 82, 115, 130, 151, 169, 188, 216, 222, 223, 266, 275, 305, 326, 326, 357, 367, 378, 410, 414, 460, 471, 496, 507, 542, 545, 594, 633, 640, 652, 672, 679, 684, 715, 720, 748, 773, 822, 828, 850, 870, 878, 909, 922, 935, 958, 976, 993, 1000, 1012, 1017, 1034, 1054, 1061, 1074, 1080, 1097, 1117, 1125, 1136, 1140, 1156, 1158, 1180, 1191, 1197, 1213, 1216, 1236, 1245, 1248, 1259, 1285, 1301, 1310, 1316, 1319, 1334, 1340, 1344, 1353, 1359, 1367, 1377, 1386, 1392, 1398, 1414, 1426, 1453, 1459, 1462, 1470, 1473, 1477, 1490, 1491, 1493, 1515, 1607, 1634, 2943, 2982, 3003, 3014, 3030, 3033, 3037, 3045, 3051, 3059, 3068, 3082, 3086, 3100, 3106, 3125, 3150, 3187, 3194, 3510, 3526, 3689
Zero-point energy: 232.9 kcal/mol
Entropy at 298.15 K (vibrations below 60 cm^-1 counted as 60): 592.7 J/(mol K)
Rotational constants (GHz): 0.274, 0.251, 0.175

O[C@H](c1cncnn1)[C@]12NCC[C@]13C[C@H](S)CC[C@H]3CN2, C14H21N5OS:

Vibrational wavenumbers, cm⁻¹: 36, 48, 63, 90, 97, 146, 164, 196, 197, 214, 221, 248, 256, 270, 281, 307, 340, 351, 378, 388, 421, 435, 475, 489, 512, 530, 549, 576, 602, 642, 646, 674, 710, 757, 768, 786, 798, 832, 858, 861, 881, 885, 894, 925, 935, 945, 976, 986, 1000, 1003, 1008, 1028, 1051, 1062, 1069, 1084, 1104, 1109, 1118, 1125, 1133, 1160, 1162, 1165, 1182, 1199, 1207, 1215, 1223, 1251, 1253, 1262, 1273, 1279, 1308, 1312, 1320, 1328, 1330, 1347, 1357, 1370, 1375, 1381, 1388, 1406, 1418, 1439, 1444, 1465, 1466, 1480, 1493, 1496, 1505, 1516, 1536, 1566, 1611, 2701, 2978, 2991, 3023, 3027, 3037, 3040, 3048, 3049, 3055, 3077, 3079, 3087, 3097, 3100, 3118, 3210, 3213, 3498, 3545, 3657
Zero-point energy: 222.5 kcal/mol
Entropy at 298.15 K (vibrations below 60 cm^-1 counted as 60): 565.6 J/(mol K)
Rotational constants (GHz): 0.578, 0.175, 0.161

O[C@H](c1cncnn1)[C@]12NCC[C@@]13C[C@H](S)CC[C@H]3CN2, C14H21N5OS:

Vibrational wavenumbers, cm⁻¹: 23, 63, 69, 97, 119, 138, 176, 199, 222, 235, 238, 264, 280, 293, 319, 346, 371, 384, 387, 398, 403, 423, 482, 540, 550, 570, 584, 614, 623, 640, 674, 682, 704, 746, 768, 783, 813, 826, 844, 847, 876, 886, 892, 917, 921, 927, 941, 968, 975, 988, 1007, 1010, 1033, 1042, 1052, 1062, 1069, 1080, 1097, 1109, 1130, 1147, 1151, 1167, 1175, 1194, 1207, 1214, 1220, 1236, 1256, 1270, 1281, 1288, 1307, 1309, 1319, 1325, 1327, 1343, 1362, 1367, 1373, 1377, 1391, 1393, 1397, 1417, 1433, 1442, 1460, 1486, 1496, 1501, 1513, 1528, 1533, 1562, 1610, 2712, 3030, 3033, 3038, 3041, 3058, 3064, 3069, 3070, 3078, 3078, 3093, 3097, 3115, 3123, 3149, 3201, 3209, 3533, 3540, 3642
Zero-point energy: 223.1 kcal/mol
Entropy at 298.15 K (vibrations below 60 cm^-1 counted as 60): 552.7 J/(mol K)
Rotational constants (GHz): 0.527, 0.222, 0.191

O[C@H](c1cncs1)[C@H]1CCCCC[C@H]2SCC[C@@H]3NCCC[C@]231, C18H28N2OS2:

Vibrational wavenumbers, cm⁻¹: 32, 56, 69, 85, 96, 126, 147, 172, 177, 192, 203, 218, 223, 237, 256, 277, 291, 312, 330, 336, 359, 382, 405, 414, 434, 446, 482, 492, 510, 523, 530, 566, 614, 641, 650, 667, 708, 734, 749, 751, 767, 785, 796, 807, 811, 838, 854, 869, 874, 887, 892, 896, 907, 918, 930, 950, 970, 977, 1001, 1022, 1026, 1044, 1066, 1068, 1087, 1088, 1106, 1121, 1130, 1135, 1136, 1154, 1160, 1163, 1190, 1199, 1204, 1228, 1231, 1239, 1246, 1258, 1261, 1287, 1289, 1310, 1311, 1318, 1323, 1333, 1338, 1343, 1348, 1365, 1374, 1378, 1382, 1386, 1391, 1395, 1399, 1400, 1408, 1420, 1423, 1448, 1481, 1484, 1485, 1489, 1494, 1495, 1499, 1508, 1511, 1522, 1528, 1539, 1555, 2988, 3000, 3018, 3019, 3022, 3024, 3030, 3032, 3043, 3048, 3053, 3054, 3056, 3060, 3069, 3070, 3075, 3077, 3083, 3084, 3088, 3107, 3129, 3145, 3212, 3224, 3296, 3515
Zero-point energy: 281.3 kcal/mol
Entropy at 298.15 K (vibrations below 60 cm^-1 counted as 60): 604.7 J/(mol K)
Rotational constants (GHz): 0.361, 0.192, 0.154

O[C@H](c1cncs1)[C@H]1CCCCC[C@H]2SCC[C@@H]3NCCC[C@@]231, C18H28N2OS2:

Vibrational wavenumbers, cm⁻¹: 33, 47, 60, 81, 91, 106, 119, 138, 152, 164, 180, 200, 230, 241, 266, 285, 301, 304, 332, 348, 382, 384, 397, 413, 445, 459, 492, 510, 524, 536, 552, 570, 592, 621, 630, 658, 687, 705, 735, 746, 778, 787, 806, 810, 818, 830, 842, 850, 879, 885, 891, 894, 913, 929, 945, 964, 969, 982, 1008, 1013, 1030, 1048, 1053, 1070, 1091, 1104, 1116, 1118, 1128, 1135, 1139, 1143, 1156, 1182, 1184, 1199, 1207, 1219, 1229, 1232, 1241, 1263, 1272, 1279, 1280, 1287, 1294, 1306, 1320, 1321, 1334, 1342, 1343, 1356, 1368, 1374, 1377, 1386, 1393, 1401, 1404, 1407, 1409, 1416, 1448, 1454, 1471, 1484, 1485, 1488, 1493, 1497, 1508, 1509, 1514, 1524, 1532, 1542, 1573, 2974, 3008, 3020, 3022, 3024, 3032, 3034, 3041, 3042, 3044, 3049, 3059, 3060, 3063, 3065, 3070, 3078, 3082, 3089, 3092, 3100, 3114, 3121, 3170, 3212, 3226, 3279, 3528
Zero-point energy: 281.2 kcal/mol
Entropy at 298.15 K (vibrations below 60 cm^-1 counted as 60): 614.0 J/(mol K)
Rotational constants (GHz): 0.346, 0.184, 0.155

O[C@H](c1cncs1)[C@H]1CCCCC[C@@H]2SCC[C@@H]3NCCC[C@]321, C18H28N2OS2:

Vibrational wavenumbers, cm⁻¹: 12, 28, 43, 58, 70, 105, 143, 158, 165, 185, 200, 236, 243, 250, 270, 286, 291, 312, 320, 338, 352, 367, 387, 414, 432, 444, 481, 505, 520, 525, 535, 574, 589, 617, 623, 654, 684, 719, 735, 746, 764, 787, 810, 812, 825, 842, 857, 876, 880, 886, 891, 893, 912, 914, 947, 961, 966, 991, 1015, 1030, 1036, 1056, 1064, 1075, 1101, 1103, 1106, 1114, 1125, 1136, 1139, 1140, 1150, 1174, 1179, 1199, 1205, 1224, 1230, 1234, 1243, 1255, 1266, 1274, 1289, 1291, 1311, 1321, 1326, 1329, 1342, 1350, 1352, 1359, 1372, 1373, 1378, 1385, 1392, 1396, 1404, 1407, 1410, 1419, 1424, 1448, 1473, 1480, 1481, 1488, 1490, 1493, 1497, 1502, 1508, 1519, 1527, 1528, 1572, 2948, 2958, 3001, 3006, 3007, 3018, 3031, 3033, 3034, 3039, 3044, 3044, 3046, 3060, 3063, 3075, 3078, 3078, 3082, 3087, 3095, 3103, 3122, 3123, 3213, 3226, 3358, 3532
Zero-point energy: 280.8 kcal/mol
Entropy at 298.15 K (vibrations below 60 cm^-1 counted as 60): 613.8 J/(mol K)
Rotational constants (GHz): 0.306, 0.200, 0.168